Tautomers, computed (isolated molecules, 298.15 K, machine-learned potential, ±2 kJ/mol)

{"tautomer_a": "C=C(O)c1cccc(SC)c1", "tautomer_b": "CSc1cccc(C(C)=O)c1", "delta_h_a_to_b_kj_per_mol": -53, "delta_g_a_to_b_kj_per_mol": -55}